## Calculated effects of one substituent (gas phase, 298.15 K, ±2 kJ/mol)

### Bond dissociation enthalpy

substituent,molecule,product,bond dissociation enthalpy (kJ/mol)
methylthio,CSCNS(=O)(=O)c1cccc(CO)c1,CSC[N]S(=O)(=O)c1cccc(CO)c1 + [H],430
dimethylamino,CN(C)CNS(=O)(=O)c1cccc(CO)c1,CN(C)C[N]S(=O)(=O)c1cccc(CO)c1 + [H],428
ethynyl,C#CCNS(=O)(=O)c1cccc(CO)c1,C#CC[N]S(=O)(=O)c1cccc(CO)c1 + [H],428
mercapto,O=S(=O)(NCS)c1cccc(CO)c1,O=S(=O)([N]CS)c1cccc(CO)c1 + [H],429
isopropyl,CC(C)CNS(=O)(=O)c1cccc(CO)c1,CC(C)C[N]S(=O)(=O)c1cccc(CO)c1 + [H],428
H,CNS(=O)(=O)c1cccc(CO)c1,C[N]S(=O)(=O)c1cccc(CO)c1 + [H],430
carbamoyl,NC(=O)CNS(=O)(=O)c1cccc(CO)c1,NC(=O)C[N]S(=O)(=O)c1cccc(CO)c1 + [H],442
chloro,O=S(=O)(NCCl)c1cccc(CO)c1,O=S(=O)([N]CCl)c1cccc(CO)c1 + [H],437
cyclopropyl,O=S(=O)(NCC1CC1)c1cccc(CO)c1,O=S(=O)([N]CC1CC1)c1cccc(CO)c1 + [H],434
fluoro,O=S(=O)(NCF)c1cccc(CO)c1,O=S(=O)([N]CF)c1cccc(CO)c1 + [H],441
methoxycarbonyl,COC(=O)CNS(=O)(=O)c1cccc(CO)c1,COC(=O)C[N]S(=O)(=O)c1cccc(CO)c1 + [H],449
ethyl,CCCNS(=O)(=O)c1cccc(CO)c1,CCC[N]S(=O)(=O)c1cccc(CO)c1 + [H],428
aminomethyl,NCCNS(=O)(=O)c1cccc(CO)c1,NCC[N]S(=O)(=O)c1cccc(CO)c1 + [H],428
carboxy,O=C(O)CNS(=O)(=O)c1cccc(CO)c1,O=C(O)C[N]S(=O)(=O)c1cccc(CO)c1 + [H],444
acetamido,CC(=O)NCNS(=O)(=O)c1cccc(CO)c1,CC(=O)NC[N]S(=O)(=O)c1cccc(CO)c1 + [H],434
methoxy,COCNS(=O)(=O)c1cccc(CO)c1,COC[N]S(=O)(=O)c1cccc(CO)c1 + [H],436
methyl,CCNS(=O)(=O)c1cccc(CO)c1,CC[N]S(=O)(=O)c1cccc(CO)c1 + [H],430
bromo,O=S(=O)(NCBr)c1cccc(CO)c1,O=S(=O)([N]CBr)c1cccc(CO)c1 + [H],440
nitro,O=[N+]([O-])CNS(=O)(=O)c1cccc(CO)c1,O=[N+]([O-])C[N]S(=O)(=O)c1cccc(CO)c1 + [H],455
tert-butyl,CC(C)(C)CNS(=O)(=O)c1cccc(CO)c1,CC(C)(C)C[N]S(=O)(=O)c1cccc(CO)c1 + [H],421
trifluoromethyl,O=S(=O)(NCC(F)(F)F)c1cccc(CO)c1,O=S(=O)([N]CC(F)(F)F)c1cccc(CO)c1 + [H],427
acetoxy,CC(=O)OCNS(=O)(=O)c1cccc(CO)c1,CC(=O)OC[N]S(=O)(=O)c1cccc(CO)c1 + [H],449
vinyl,C=CCNS(=O)(=O)c1cccc(CO)c1,C=CC[N]S(=O)(=O)c1cccc(CO)c1 + [H],427
acetyl,CC(=O)CNS(=O)(=O)c1cccc(CO)c1,CC(=O)C[N]S(=O)(=O)c1cccc(CO)c1 + [H],447
hydroxy,O=S(=O)(NCO)c1cccc(CO)c1,O=S(=O)([N]CO)c1cccc(CO)c1 + [H],440
hydroxymethyl,O=S(=O)(NCCO)c1cccc(CO)c1,O=S(=O)([N]CCO)c1cccc(CO)c1 + [H],425
methylsulfonyl,CS(=O)(=O)CNS(=O)(=O)c1cccc(CO)c1,CS(=O)(=O)C[N]S(=O)(=O)c1cccc(CO)c1 + [H],434
formyl,O=CCNS(=O)(=O)c1cccc(CO)c1,O=CC[N]S(=O)(=O)c1cccc(CO)c1 + [H],437
cyano,N#CCNS(=O)(=O)c1cccc(CO)c1,N#CC[N]S(=O)(=O)c1cccc(CO)c1 + [H],438
amino,NCNS(=O)(=O)c1cccc(CO)c1,NC[N]S(=O)(=O)c1cccc(CO)c1 + [H],429

substituent,molecule,product,bond dissociation enthalpy (kJ/mol)
bromo,CCCC(O)CBr,CCC[CH]CBr + [OH],391
dimethylamino,CCCC(O)CN(C)C,CCC[CH]CN(C)C + [OH],410
hydroxymethyl,CCCC(O)CCO,CCC[CH]CCO + [OH],406
H,CCCC(C)O,C[CH]CCC + [OH],399
acetoxy,CCCC(O)COC(C)=O,CCC[CH]COC(C)=O + [OH],405
vinyl,C=CCC(O)CCC,C=CC[CH]CCC + [OH],407
acetyl,CCCC(O)CC(C)=O,CCC[CH]CC(C)=O + [OH],411
ethyl,CCCC(O)CCC,CCC[CH]CCC + [OH],399
methyl,CCCC(O)CC,CC[CH]CCC + [OH],400
methoxycarbonyl,CCCC(O)CC(=O)OC,CCC[CH]CC(=O)OC + [OH],413
benzyl,CCCC(O)CCc1ccccc1,CCC[CH]CCc1ccccc1 + [OH],401
trifluoromethyl,CCCC(O)CC(F)(F)F,CCC[CH]CC(F)(F)F + [OH],400
amino,CCCC(O)CN,CCC[CH]CN + [OH],413
acetamido,CCCC(O)CNC(C)=O,CCC[CH]CNC(C)=O + [OH],408
azidocarbonyl,CCCC(O)CC(=O)N=[N+]=[N-],CCC[CH]CC(=O)N=[N+]=[N-] + [OH],407
chloro,CCCC(O)CCl,CCC[CH]CCl + [OH],401
diazomethyl,CCCC(O)CC=[N+]=[N-],CCC[CH]CC=[N+]=[N-] + [OH],405
phenyl,CCCC(O)Cc1ccccc1,CCC[CH]Cc1ccccc1 + [OH],406
methylsulfonyl,CCCC(O)CS(C)(=O)=O,CCC[CH]CS(C)(=O)=O + [OH],399
carboxy,CCCC(O)CC(=O)O,CCC[CH]CC(=O)O + [OH],410
cyclopropyl,CCCC(O)CC1CC1,CCC[CH]CC1CC1 + [OH],404
ethynyl,C#CCC(O)CCC,C#CC[CH]CCC + [OH],410
carbamoyl,CCCC(O)CC(N)=O,CCC[CH]CC(N)=O + [OH],411
isopropyl,CCCC(O)CC(C)C,CCC[CH]CC(C)C + [OH],398
hydroxy,CCCC(O)CO,CCC[CH]CO + [OH],409
fluoro,CCCC(O)CF,CCC[CH]CF + [OH],405
methylthio,CCCC(O)CSC,CCC[CH]CSC + [OH],403
nitro,CCCC(O)C[N+](=O)[O-],CCC[CH]C[N+](=O)[O-] + [OH],404
methylsulfonyloxy,CCCC(O)COS(C)(=O)=O,CCC[CH]COS(C)(=O)=O + [OH],407
methoxy,CCCC(O)COC,CCC[CH]COC + [OH],410
tert-butyl,CCCC(O)CC(C)(C)C,CCC[CH]CC(C)(C)C + [OH],391
cyano,CCCC(O)CC#N,CCC[CH]CC#N + [OH],406
aminomethyl,CCCC(O)CCN,CCC[CH]CCN + [OH],414
formyl,CCCC(O)CC=O,CCC[CH]CC=O + [OH],407
mercapto,CCCC(O)CS,CCC[CH]CS + [OH],402

### Proton affinity

substituent,molecule,product,proton affinity (kJ/mol)
H,CC(=O)C(=O)CC1CCC1,CC(=O)C(=[OH+])CC1CCC1,815
silyl,O=C(C[SiH3])C(=O)CC1CCC1,O=C(C[SiH3])C(=[OH+])CC1CCC1,822
vinyl,C=CCC(=O)C(=O)CC1CCC1,C=CCC(=O)C(=[OH+])CC1CCC1,822
methylsulfonyl,CS(=O)(=O)CC(=O)C(=O)CC1CCC1,CS(=O)(=O)CC(=O)C(=[OH+])CC1CCC1,833
nitro,O=C(CC1CCC1)C(=O)C[N+](=O)[O-],O=C(C[N+](=O)[O-])C(=[OH+])CC1CCC1,785
fluoro,O=C(CF)C(=O)CC1CCC1,O=C(CF)C(=[OH+])CC1CCC1,797